## Tautomers (calculated, isolated molecules, 298.15 K, machine-learned potential, ±1.7 kJ/mol)

tautomer A	tautomer B	ΔH (A to B) (kJ/mol)	ΔG (A to B) (kJ/mol)
CSC(C)(C)CC(=O)O	CSC(C)(C)C=C(O)O	84	84